Tautomeric equilibria, calculated (gas phase, 298.15 K, ±2 kJ/mol)

tautomer A: tautomer B, ΔH (A to B) (kJ/mol), ΔG (A to B) (kJ/mol)
CSCOC(=O)NCC(C)C: CSCOC(O)=NCC(C)C, 85.6, 86.7
C=CCC(=O)c1cccc(OC(C)=O)c1: C=CCC(=O)c1cccc(OC(=C)O)c1, 103.8, 106.8
C=CCC(=O)c1cccc(OC(C)=O)c1: CC=CC(=O)c1cccc(OC(C)=O)c1, -16.1, -16.5
C=CCC(=O)c1cccc(OC(C)=O)c1: C=C(O)Oc1cccc(C(=O)C=CC)c1, 88.3, 91.3
C=CCC(=O)c1cccc(OC(C)=O)c1: C=CC=C(O)c1cccc(OC(C)=O)c1, 22.6, 24.3
CC(=O)COc1cccc(O)c1: CC(O)=COC1=CC=CC(=O)C1, 95.1, 92.7
CC(=O)COc1cccc(O)c1: C=C(O)COc1cccc(O)c1, 47.5, 48.5
CC(=O)COc1cccc(O)c1: CC(O)=COc1cccc(O)c1, 30.9, 31.3
CC(=O)COc1cccc(O)c1: CC(=O)COC1=CC=CC(=O)C1, 62.2, 59.1
CC#C[SiH2]OCNC(C)=O: CC#C[SiH2]OCN=C(C)O, 46.7, 46.7
CC#C[SiH2]OCNC(C)=O: C=C(O)NCO[SiH2]C#CC, 96.0, 96.9
CC(=O)Oc1cc(Br)cc(C(C)=O)n1: C=C(O)Oc1cc(Br)cc(C(=C)O)n1, 131.3, 138.2
CC(=O)Oc1cc(Br)cc(C(C)=O)n1: C=C(O)Oc1cc(Br)cc(C(C)=O)n1, 90.0, 94.9
CC(=O)Oc1cc(Br)cc(C(C)=O)n1: C=C(O)c1cc(Br)cc(OC(C)=O)n1, 36.3, 39.0
C#CCC(=O)c1cccc(C(=O)O)c1: C#CC=C(O)c1cccc(C(=O)O)c1, 9.5, 10.2
C=CC(NC=CC(C)=O)C(N)=O: C=CC(N=CCC(=C)O)C(=N)O, 129.3, 130.9
C=CC(NC=CC(C)=O)C(N)=O: C=CC(NC=CC(=C)O)=C(N)O, 134.0, 137.8
C=CC(NC=CC(C)=O)C(N)=O: C=CC(N=CC=C(C)O)=C(N)O, 75.0, 81.6
C=CC(NC=CC(C)=O)C(N)=O: C=CC(NC=CC(C)=O)=C(N)O, 62.9, 64.3
NCCC(O)CC=O: NCCC(O)C=CO, 40.7, 41.1